Computed deprotonation enthalpies (gas phase, 298.15 K, ±0.5 kcal/mol):

CC(=O)NCN(C)N=O:

ion formed: atom, deprotonation enthalpy (kcal/mol)
CC(=O)[N-]CN(C)N=O: N, 346.3
[CH2-]C(=O)NCN(C)N=O: C, 367.3

CN(CB(O)O)N=O:

CN(CB([O-])O)N=O: O, 352.6